Bond lengths and angles of CC(C)CC(=O)S(C)(=O)=O (calculated, isolated molecules, atoms numbered as in the SMILES, hydrogens last)

bond: length (Å)
C1-C2: 1.524
C2-C3: 1.523
C2-C4: 1.524
C4-C5: 1.499
C5=O6: 1.200
C5-S7: 1.838
S7-C8: 1.762
S7=O9: 1.435
S7=O10: 1.435
C1-H11: 1.092
C1-H12: 1.088
C1-H13: 1.089
C2-H14: 1.092
C3-H15: 1.089
C3-H16: 1.091
C3-H17: 1.090
C4-H18: 1.094
C4-H19: 1.094
C8-H20: 1.085
C8-H21: 1.085
C8-H22: 1.088

angle: value (degrees)
C1-C2-C3: 110.8
C1-C2-C4: 111.1
C3-C2-C4: 109.5
C2-C4-C5: 114.0
C4-C5-O6: 127.8
C4-C5-S7: 113.3
O6-C5-S7: 118.8
C5-S7-C8: 102.9
C5-S7-O9: 106.9
C5-S7-O10: 107.1
C8-S7-O9: 109.2
C8-S7-O10: 109.2
O9-S7-O10: 120.2